**Dissociation curves, computed (gas phase, molecules kept rigid in the shapes that they have in contact, zero with the same shapes far apart, ±0.4 kJ/mol)**

C[C@@H]1CCN=N1 and ethanol (CCO), N···H:

distance (Å): energy (kJ/mol)
1.58: -12.3
1.78: -27.0
1.98: -30.3
2.18: -28.6
2.38: -25.1
2.68: -19.4
2.98: -14.7
3.48: -9.2
3.98: -6.0
4.98: -2.9
5.98: -1.6
7.98: -0.7

FN1C=CCC1 and dimethyl ether (COC), C···O:

2.86: -7.6
3.06: -16.3
3.26: -18.3
3.46: -17.2
3.66: -15.0
3.96: -11.5
4.26: -8.5
4.76: -5.1
5.26: -3.2
6.26: -1.4
7.26: -0.8
9.26: -0.3